Calculated proton affinities (isolated molecules, 298.15 K, machine-learned potential, ±1.8 kJ/mol)

Cc1ncccn1:

| ion formed | atom | proton affinity (kJ/mol) |
| --- | --- | --- |
| Cc1nccc[nH+]1 | N | 910 |

O=C(CS)SCO:

| ion formed | atom | proton affinity (kJ/mol) |
| --- | --- | --- |
| OCSC(=[OH+])CS | O | 827 |
| O=C(C[SH2+])SCO | S | 776 |
| O=C(CS)[SH+]CO | S | 771 |

O=C(CF)OC[N+](=O)[O-]:

| ion formed | atom | proton affinity (kJ/mol) |
| --- | --- | --- |
| O=[N+]([O-])COC(=[OH+])CF | O | 754 |